Calculated bond dissociation enthalpy by substituent (isolated molecules, 298.15 K, ±0.6 kcal/mol)

substituent	molecule	product	bond dissociation enthalpy (kcal/mol)
methyl	COCC(=O)Nc1cccc(C)c1	[CH2]OC + Cc1cccc(N[C]=O)c1	85.3
hydroxymethyl	COCC(=O)Nc1cccc(CO)c1	[CH2]OC + O=[C]Nc1cccc(CO)c1	85.5
methoxy	COCC(=O)Nc1cccc(OC)c1	[CH2]OC + COc1cccc(N[C]=O)c1	85.5
hydroxy	COCC(=O)Nc1cccc(O)c1	[CH2]OC + O=[C]Nc1cccc(O)c1	85.8
carboxy	COCC(=O)Nc1cccc(C(=O)O)c1	[CH2]OC + O=[C]Nc1cccc(C(=O)O)c1	85.9